# Geometry of C=CC/C=C/C(=O)CC=C, C9H12O, calculated (gas phase, Å, at the energy minimum)

22
C=CC/C=C/C(=O)CC=C
C -1.25 1.14 0.59
H -1.39 1.18 5.07
H 0.07 -2.15 -2.20
H 0.58 -0.74 -0.16
O -2.11 2.00 0.70
C -0.09 -0.43 -0.95
C -0.39 0.73 1.78
C 2.47 -1.61 -3.06
C 1.51 -0.72 -2.83
H 1.69 0.33 -3.02
H -0.91 2.44 3.06
H 2.32 -2.66 -2.87
H -1.70 0.81 -1.50
C 0.15 -1.07 -2.29
H -0.41 -0.36 1.87
C -1.10 0.68 4.16
H 3.44 -1.30 -3.44
C -1.03 0.49 -0.71
C -0.82 1.37 3.06
H -0.63 -0.74 -2.99
H 0.64 1.01 1.54
H -1.04 -0.40 4.18

Rotational constants (GHz): 2.931, 0.482, 0.434